Electron affinities of radicals, computed (isolated molecules, 298.15 K, ±0.6 kcal/mol)

radical: anion | electron affinity (kcal/mol)
[CH2]C(=O)c1ccc2ccccc2n1: [CH2-]C(=O)c1ccc2ccccc2n1 | 48.8
[CH2]C(=O)c1ccc2cccnc2c1: [CH2-]C(=O)c1ccc2cccnc2c1 | 50.6
[CH2]C(=O)c1ccc2ccc(S)cc2n1: [CH2-]C(=O)c1ccc2ccc(S)cc2n1 | 50.6
[CH2]C(=O)c1ccc2ccc(S)nc2c1: [CH2-]C(=O)c1ccc2ccc(S)nc2c1 | 52.4
CC(=O)c1ccc2ccc([S])cc2n1: CC(=O)c1ccc2ccc([S-])cc2n1 | 66.0
CC(=O)c1ccc2ccc([S])nc2c1: CC(=O)c1ccc2ccc([S-])nc2c1 | 70.4